**Electron affinities of radicals (computed, isolated molecules, 298.15 K, ±0.5 kcal/mol)**

radical,anion,electron affinity (kcal/mol)
O=C1CCC(CO)C[C]1F,O=C1CCC(CO)C[C-]1F,39.7
O=C1[CH]CC(CO)CC1F,O=C1[CH-]CC(CO)CC1F,46.3
CC#C[C]1COC1=O,CC#C[C-]1COC1=O,46.8
O=C1C[C]1F,O=C1C[C-]1F,48.4
[CH2]C(=O)C=CC(=C)C,C=C(C)C=CC([CH2-])=O,48.7
CS(=O)(=O)[C]1CCCC(S(C)(=O)=O)O1,CS(=O)(=O)[C-]1CCCC(S(C)(=O)=O)O1,49.1
[O]CC1CCC(=O)C(F)C1,O=C1CCC(C[O-])CC1F,53.8
O=[N+]([O-])c1cccc([N]Cc2ccccc2)c1,O=[N+]([O-])c1cccc([N-]Cc2ccccc2)c1,56.3
[CH2]S(=O)(=O)C1CCCC(S(C)(=O)=O)O1,[CH2-]S(=O)(=O)C1CCCC(S(C)(=O)=O)O1,64.7
Cc1nsc(C(=O)Nc2cc(S(N)(=O)=O)ccc2[O])n1,Cc1nsc(C(=O)Nc2cc(S(N)(=O)=O)ccc2[O-])n1,79.1
Cc1nsc(C(=O)Nc2cc(S([NH])(=O)=O)ccc2O)n1,Cc1nsc(C(=O)Nc2cc(S([NH-])(=O)=O)ccc2O)n1,81.8
Cc1nsc(C(=O)[N]c2cc(S(N)(=O)=O)ccc2O)n1,Cc1nsc(C(=O)[N-]c2cc(S(N)(=O)=O)ccc2O)n1,91.1